Molecules relaxed and distorted: calculated positions (Å); atoms in the order of the SMILES, hydrogens last

**C=CC[C@H]1C=CCC[C@H]1Oc1ccccc1**

0.383 eV higher:
{"atoms": ["C", "C", "C", "C", "C", "C", "C", "C", "C", "O", "C", "C", "C", "C", "C", "C", "H", "H", "H", "H", "H", "H", "H", "H", "H", "H", "H", "H", "H", "H", "H", "H", "H", "H"],
 "positions": [[-1.349, -3.865, 0.591], [-1.209, -2.606, 0.174], [-0.604, -2.216, -1.137], [0.79, -1.584, -0.998], [1.312, -1.159, -2.345], [1.957, -0.014, -2.568], [2.263, 0.974, -1.482], [2.118, 0.344, -0.101], [0.812, -0.431, 0.001], [-0.297, 0.412, -0.316], [-0.738, 1.298, 0.617], [-0.343, 1.453, 1.889], [-0.826, 2.323, 2.794], [-1.846, 3.164, 2.378], [-2.31, 3.07, 1.067], [-1.764, 2.147, 0.192], [-1.787, -4.096, 1.551], [-1.033, -4.697, -0.025], [-1.545, -1.798, 0.816], [-1.253, -1.504, -1.647], [-0.515, -3.099, -1.775], [1.453, -2.354, -0.588], [1.127, -1.838, -3.17], [2.271, 0.231, -3.575], [1.591, 1.831, -1.57], [3.275, 1.362, -1.607], [2.17, 1.111, 0.672], [2.936, -0.357, 0.076], [0.675, -0.839, 1.005], [0.532, 0.752, 2.277], [-0.452, 2.385, 3.807], [-2.273, 3.885, 3.059], [-3.104, 3.719, 0.726], [-2.113, 2.059, -0.826]]}

Relaxed:
{"atoms": ["C", "C", "C", "C", "C", "C", "C", "C", "C", "O", "C", "C", "C", "C", "C", "C", "H", "H", "H", "H", "H", "H", "H", "H", "H", "H", "H", "H", "H", "H", "H", "H", "H", "H"],
 "positions": [[-1.349, -3.865, 0.591], [-1.209, -2.606, 0.174], [-0.604, -2.216, -1.137], [0.79, -1.584, -0.998], [1.312, -1.159, -2.345], [1.957, -0.014, -2.568], [2.263, 0.974, -1.482], [2.118, 0.344, -0.101], [0.812, -0.431, 0.001], [-0.297, 0.412, -0.316], [-0.738, 1.298, 0.617], [-0.263, 1.389, 1.924], [-0.826, 2.323, 2.794], [-1.846, 3.164, 2.378], [-2.31, 3.07, 1.067], [-1.764, 2.147, 0.192], [-1.787, -4.096, 1.551], [-1.033, -4.697, -0.025], [-1.545, -1.798, 0.816], [-1.253, -1.504, -1.647], [-0.515, -3.099, -1.775], [1.453, -2.354, -0.588], [1.127, -1.838, -3.17], [2.271, 0.231, -3.575], [1.591, 1.831, -1.57], [3.275, 1.362, -1.607], [2.17, 1.111, 0.672], [2.936, -0.357, 0.076], [0.675, -0.839, 1.005], [0.532, 0.752, 2.277], [-0.452, 2.385, 3.807], [-2.273, 3.885, 3.059], [-3.104, 3.719, 0.726], [-2.113, 2.059, -0.826]]}

**O=C(O)CC(=O)C[C@H](O)F**

0.531 eV higher:
{"atoms": ["O", "C", "O", "C", "C", "O", "C", "C", "O", "F", "H", "H", "H", "H", "H", "H", "H"],
 "positions": [[-1.502, 1.581, -1.202], [-1.9, 1.173, -0.142], [-2.898, 1.753, 0.545], [-1.374, -0.04, 0.576], [-0.229, -0.686, -0.165], [-0.296, -1.847, -0.511], [1.02, 0.13, -0.417], [2.244, -0.609, 0.102], [2.468, -1.815, -0.494], [2.042, -0.781, 1.476], [-3.197, 2.504, 0.016], [-2.179, -0.761, 0.704], [-1.031, 0.264, 1.568], [0.955, 1.106, 0.057], [1.118, 0.281, -1.491], [3.328, 0.108, -0.016], [1.61, -2.242, -0.626]]}

Relaxed:
{"atoms": ["O", "C", "O", "C", "C", "O", "C", "C", "O", "F", "H", "H", "H", "H", "H", "H", "H"],
 "positions": [[-1.502, 1.581, -1.202], [-1.9, 1.173, -0.142], [-2.898, 1.753, 0.545], [-1.374, -0.04, 0.576], [-0.229, -0.686, -0.165], [-0.296, -1.847, -0.511], [1.02, 0.13, -0.417], [2.244, -0.609, 0.102], [2.468, -1.815, -0.494], [2.042, -0.781, 1.476], [-3.197, 2.504, 0.016], [-2.179, -0.761, 0.704], [-1.031, 0.264, 1.568], [0.955, 1.106, 0.057], [1.118, 0.281, -1.491], [3.147, -0.012, 0.004], [1.61, -2.242, -0.626]]}

**CC(=O)O[C@H]1C[C@@H]1N(C)C**

6.325 eV higher:
{"atoms": ["C", "C", "O", "O", "C", "C", "C", "N", "C", "C", "H", "H", "H", "H", "H", "H", "H", "H", "H", "H", "H", "H", "H"],
 "positions": [[-3.097, -2.239, -0.193], [-1.762, -1.803, 0.259], [-1.307, -1.589, 1.324], [-1.062, -1.516, -0.952], [0.215, -0.945, -0.662], [0.99, -0.155, -1.644], [0.433, 0.666, -0.556], [1.509, 1.036, 0.512], [1.955, 2.378, 0.131], [1.121, 1.262, 1.757], [-2.995, -3.219, -0.811], [-3.536, -1.52, -0.957], [-3.687, -2.609, 0.656], [0.868, -1.454, 0.079], [0.491, -0.167, -2.753], [1.931, -0.188, -1.875], [-0.466, 1.172, -0.634], [2.668, 2.606, 0.562], [1.105, 3.081, 0.003], [2.35, 2.276, -0.982], [0.175, 1.79, 2.056], [0.487, 0.107, 2.068], [1.633, 1.507, 2.43]]}

Relaxed:
{"atoms": ["C", "C", "O", "O", "C", "C", "C", "N", "C", "C", "H", "H", "H", "H", "H", "H", "H", "H", "H", "H", "H", "H", "H"],
 "positions": [[-3.049, -2.297, -0.201], [-1.709, -1.761, 0.203], [-1.333, -1.591, 1.333], [-0.954, -1.487, -0.883], [0.321, -0.95, -0.596], [0.945, -0.185, -1.712], [0.45, 0.528, -0.479], [1.421, 1.029, 0.44], [1.939, 2.311, 0.0], [0.859, 1.123, 1.779], [-2.92, -3.178, -0.826], [-3.576, -1.55, -0.791], [-3.621, -2.544, 0.685], [0.933, -1.563, 0.047], [0.363, -0.08, -2.615], [2.013, -0.275, -1.834], [-0.478, 1.093, -0.592], [2.719, 2.641, 0.684], [1.159, 3.086, -0.035], [2.369, 2.211, -0.996], [0.046, 1.862, 1.833], [0.462, 0.155, 2.076], [1.64, 1.422, 2.478]]}